Bond strengths, calculated (isolated molecules, 298.15 K, from a machine-learned potential, ±1.9 kJ/mol)

CC(C)(C#N)CS:

bond: radicals formed; bond dissociation enthalpy (kJ/mol)
C-C: C[C](C)CS + [C]#N; 485.7
C-H: [CH2]C(C)(C#N)CS + [H] (hydrogen atom); 432.1
C-H: CC(C)(C#N)[CH]S + [H] (hydrogen atom); 396.2
S-H: CC(C)(C#N)C[S] + [H] (hydrogen atom); 366.0
C-C: [CH3] (methyl radical) + C[C](C#N)CS; 335.2
C-S: [CH2]C(C)(C)C#N + [SH] (sulfanyl radical); 319.5
C-C: C[C](C)C#N + [CH2]S; 306.8

CC(C)(CO)C(N)=O:

N-H: CC(C)(CO)C([NH])=O + [H] (hydrogen atom); 469.9
O-H: CC(C)(C[O])C(N)=O + [H] (hydrogen atom); 443.0
C-H: [CH2]C(C)(CO)C(N)=O + [H] (hydrogen atom); 422.9
C-N: CC(C)([C]=O)CO + [NH2] (amino radical); 413.2
C-O: [CH2]C(C)(C)C(N)=O + [OH] (hydroxyl radical); 403.5
C-H: CC(C)([CH]O)C(N)=O + [H] (hydrogen atom); 392.6
C-C: C[C](C)CO + N[C]=O; 362.3
C-C: [CH3] (methyl radical) + C[C](CO)C(N)=O; 347.8
C-C: C[C](C)C(N)=O + [CH2]O; 336.3

COCC(N)CCN:

N-H: COCC([NH])CCN + [H] (hydrogen atom); 422.1
C-H: COCC(N)[CH]CN + [H] (hydrogen atom); 420.0
N-H: COCC(N)CC[NH] + [H] (hydrogen atom); 418.5
C-H: [CH2]OCC(N)CCN + [H] (hydrogen atom); 402.5
C-H: CO[CH]C(N)CCN + [H] (hydrogen atom); 401.1
C-H: COCC(N)C[CH]N + [H] (hydrogen atom); 378.9
C-H: COC[C](N)CCN + [H] (hydrogen atom); 377.5
C-N: COC[CH]CCN + [NH2] (amino radical); 366.5
C-O: C[O] (methoxy radical) + [CH2]C(N)CCN; 364.7
C-N: [CH2]CC(N)COC + [NH2] (amino radical); 359.2
C-C: COC[CH]N + [CH2]CN; 349.4
C-O: [CH3] (methyl radical) + NCCC(N)C[O]; 349.1
C-C: [CH2]C(N)COC + [CH2]N; 346.3
C-C: [CH2]OC + N[CH]CCN; 340.0

CCc1cc(N)no1:

C-H: CCc1[c]c(N)no1 + [H] (hydrogen atom); 506.2
C-C: [CH2]C (ethyl radical) + Nc1c[c]on1; 462.7
C-N: CCc1c[c]no1 + [NH2] (amino radical); 457.4
C-H: [CH2]Cc1cc(N)no1 + [H] (hydrogen atom); 428.1
N-H: CCc1cc([NH])no1 + [H] (hydrogen atom); 392.7
C-H: C[CH]c1cc(N)no1 + [H] (hydrogen atom); 363.4
C-C: [CH3] (methyl radical) + [CH2]c1cc(N)no1; 325.1